**Calculated reaction energies (gas phase, 298.15 K, from a machine-learned potential, ±2 kJ/mol)**

| reaction | type | heat of reaction (kJ/mol) |
| --- | --- | --- |
| FC(F)(F)OC(Cl)Cl + ClCl -> FC(F)(F)OC(Cl)(Cl)Cl + Cl | chlorination of a saturated carbon | -80 |
| FC(F)(F)OC(Cl)Cl + O -> OC(Cl)OC(F)(F)F + Cl | exchange of chlorine for hydroxyl | -29 |